Calculated enthalpies of isomers (isolated molecules, 298.15 K):

C8H9ClS (±1.9 kJ/mol)

| isomer | relative enthalpy (kJ/mol) |
| --- | --- |
| C=C[C@H](Cl)S/C=C\C#CC | 281 |
| SCCc1ccc(Cl)cc1 | 2 |
| ClCSCc1ccccc1 | 13 |
| ClC/C=C/Cc1cccs1 | 82 |
| CSc1cccc(CCl)c1 | 12 |
| C=CCc1ccc(CCl)s1 | 86 |
| C=C[C@H](C#CC)S/C=C\Cl | 294 |
| C=C(C)c1ccc(CCl)s1 | 65 |
| CSCc1ccc(Cl)cc1 | 9 |
| C#C/C=C\S[C@H](C=C)CCl | 294 |
| ClC[C@H]1C[C@@H]1c1cccs1 | 103 |
| Sc1cccc(CCCl)c1 | 0 |

C11H12N2O3 (±3 kJ/mol)

| isomer | relative enthalpy (kJ/mol) |
| --- | --- |
| CC(=O)c1cccc(NC(=O)CC(N)=O)c1 | 0 |
| C=CO[C@H](/C=C/c1ccc(N)cc1)[N+](=O)[O-] | 501 |
| COc1ccc([C@H]2NC(=O)[C@@H]2C(N)=O)cc1 | 121 |

C8H10ClNS (±0.9 kJ/mol)

| isomer | relative enthalpy (kJ/mol) |
| --- | --- |
| C/N=C(/CCCl)c1cccs1 | 3 |
| C/N=C(\CCCl)c1cccs1 | 0 |

C7H11BrFN4O4P (±1.2 kJ/mol)

| isomer | relative enthalpy (kJ/mol) |
| --- | --- |
| C[P@](CF)[C@H](OC(=O)n1nnnc1Br)[C@H](O)CO | 0 |
| C[P@](CF)[C@@H](OC(=O)n1nnnc1Br)[C@@H](O)CO | 8 |
| C[P@](CF)[C@@H](OC(=O)n1nnnc1Br)[C@H](O)CO | 2 |
| C[P@](CF)[C@H](OC(=O)n1nnnc1Br)[C@@H](O)CO | 1 |

C11H12ClNO4 (±3 kJ/mol)

| isomer | relative enthalpy (kJ/mol) |
| --- | --- |
| CC(=O)OCC[C@H](Cl)c1ccc([N+](=O)[O-])cc1 | 287 |
| COC(=O)[C@H](Cl)CCc1ccc([N+](=O)[O-])cc1 | 307 |
| C[C@H](Cc1ccc(Cl)cc1)OC(=O)C[N+](=O)[O-] | 297 |
| CC(=O)O[C@H](CCl)Cc1ccc([N+](=O)[O-])cc1 | 279 |
| CC(=O)NCOC(=O)OCc1ccc(Cl)cc1 | 0 |
| C[C@H](C[N+](=O)[O-])OC(=O)Cc1ccc(Cl)cc1 | 287 |

C10H21O4P (±1 kJ/mol)

| isomer | relative enthalpy (kJ/mol) |
| --- | --- |
| CC(C)(C)[C@H]1CCC[C@H](OP(=O)(O)O)C1 | 1 |
| CC(C)(C)[C@H]1CCC[C@@H](OP(=O)(O)O)C1 | 0 |

C13H13ClO2 (±3 kJ/mol)

| isomer | relative enthalpy (kJ/mol) |
| --- | --- |
| O=C(Cc1ccc(Cl)cc1)C(=O)CC1CC1 | 27 |
| O=C(/C=C(\O)C1CC1)Cc1ccc(Cl)cc1 | 0 |
| C#CC[C@H](C)OC(=O)Cc1ccc(Cl)cc1 | 44 |
| C=CCCC(=O)C(=O)Cc1ccc(Cl)cc1 | 1 |

C11H12O3S (±1 kJ/mol)

| isomer | relative enthalpy (kJ/mol) |
| --- | --- |
| C[S@](=O)[C@@H]1C(=O)OC[C@H]1c1ccccc1 | 0 |
| C[S@](=O)[C@H]1C(=O)OC[C@@H]1c1ccccc1 | 0 |
| C[S@](=O)[C@H]1C(=O)OC[C@H]1c1ccccc1 | 4 |
| C[S@](=O)[C@@H]1C(=O)OC[C@@H]1c1ccccc1 | 5 |